Conformers, computed (gas phase, atoms numbered as in the SMILES, hydrogens last, machine-learned potential, ±0.1 kcal/mol):

OCCOB(O)c1cc(Br)nc(NO)c1

conformer: shape | energy above the lowest (kcal/mol)
- 1: H16-O1-C2-C3 164°; O1-C2-C3-O4 -79°; C2-C3-O4-B5 81°; C3-O4-B5-O6 -14°; O4-B5-O6-H21 -14°; hydrogen bond O6-H···O1 1.85 Å; hydrogen bond O14-H···N11 1.91 Å | 0.00
- 2: H16-O1-C2-C3 166°; O1-C2-C3-O4 -77°; C2-C3-O4-B5 82°; C3-O4-B5-O6 -15°; O4-B5-O6-H21 -15°; hydrogen bond O6-H···O1 1.86 Å; hydrogen bond O14-H···N11 1.90 Å | 0.04
- 3: H16-O1-C2-C3 -58°; O1-C2-C3-O4 62°; C2-C3-O4-B5 -173°; C3-O4-B5-O6 0°; O4-B5-O6-H21 0° | 1.13
- 4: H16-O1-C2-C3 72°; O1-C2-C3-O4 -62°; C2-C3-O4-B5 122°; C3-O4-B5-O6 174°; O4-B5-O6-H21 176° | 2.94
- 5: H16-O1-C2-C3 78°; O1-C2-C3-O4 179°; C2-C3-O4-B5 -178°; C3-O4-B5-O6 0°; O4-B5-O6-H21 1° | 3.29

C#CC[SiH2]COC(C)=O

- 1: C2-C3-Si4-C5 -49°; C3-Si4-C5-O6 -109°; Si4-C5-O6-C7 54°; C5-O6-C7-C8 180° | 0.00
- 2: C2-C3-Si4-C5 74°; C3-Si4-C5-O6 -54°; Si4-C5-O6-C7 87°; C5-O6-C7-C8 -179° | 0.83
- 3: C2-C3-Si4-C5 -56°; C3-Si4-C5-O6 -58°; Si4-C5-O6-C7 -179°; C5-O6-C7-C8 -179° | 1.05
- 4: C2-C3-Si4-C5 -59°; C3-Si4-C5-O6 -64°; Si4-C5-O6-C7 -90°; C5-O6-C7-C8 -179° | 1.53
- 5: C2-C3-Si4-C5 -179°; C3-Si4-C5-O6 -57°; Si4-C5-O6-C7 180°; C5-O6-C7-C8 179° | 1.72